Conformers (calculated, isolated molecules, atoms numbered as in the SMILES, hydrogens last, ±0.004 eV)

**O=CN[C@@H]1CS[C@@H](B(O)O)C[C@@H]1C(=O)C(=O)OC[N+](=O)[O-]**

conformer: shape | ΔE (eV)
1: O1-C2-N3-C4 0°; C2-N3-C4-C5 -151°; S6-C7-B8-O9 157°; C7-B8-O9-H28 178°; C7-B8-O10-H29 4°; N3 on C4 axial; B8 on C7 axial; C13 on C12 equatorial | 0.000
2: O1-C2-N3-C4 0°; C2-N3-C4-C5 -150°; S6-C7-B8-O9 157°; C7-B8-O9-H28 177°; C7-B8-O10-H29 3°; N3 on C4 axial; B8 on C7 axial; C13 on C12 equatorial | 0.123
3: O1-C2-N3-C4 -2°; C2-N3-C4-C5 -142°; S6-C7-B8-O9 84°; C7-B8-O9-H28 -179°; C7-B8-O10-H29 176°; N3 on C4 axial; B8 on C7 axial; C13 on C12 equatorial | 0.358
4: O1-C2-N3-C4 3°; C2-N3-C4-C5 -140°; S6-C7-B8-O9 -76°; C7-B8-O9-H28 180°; C7-B8-O10-H29 179°; N3 on C4 equatorial; B8 on C7 equatorial; C13 on C12 axial | 0.390
5: O1-C2-N3-C4 -8°; C2-N3-C4-C5 -119°; S6-C7-B8-O9 84°; C7-B8-O9-H28 -179°; C7-B8-O10-H29 175°; N3 on C4 axial; B8 on C7 axial; C13 on C12 equatorial | 0.462

**O=CN[C@@H]1CS[C@@H](B(O)O)C[C@H]1C(=O)C(=O)OC[N+](=O)[O-]**

1: O1-C2-N3-C4 2°; C2-N3-C4-C5 57°; S6-C7-B8-O9 -153°; C7-B8-O9-H28 -177°; C7-B8-O10-H29 -3°; N3 on C4 equatorial; B8 on C7 equatorial; C13 on C12 equatorial | 0.000
2: O1-C2-N3-C4 -1°; C2-N3-C4-C5 -78°; S6-C7-B8-O9 -36°; C7-B8-O9-H28 4°; C7-B8-O10-H29 178°; N3 on C4 equatorial; B8 on C7 equatorial; C13 on C12 equatorial | 0.011
3: O1-C2-N3-C4 -4°; C2-N3-C4-C5 66°; S6-C7-B8-O9 -29°; C7-B8-O9-H28 2°; C7-B8-O10-H29 -1°; N3 on C4 equatorial; B8 on C7 equatorial; C13 on C12 equatorial | 0.056
4: O1-C2-N3-C4 0°; C2-N3-C4-C5 -79°; S6-C7-B8-O9 -34°; C7-B8-O9-H28 3°; C7-B8-O10-H29 -2°; N3 on C4 equatorial; B8 on C7 equatorial; C13 on C12 equatorial | 0.123
5: O1-C2-N3-C4 6°; C2-N3-C4-C5 -179°; S6-C7-B8-O9 11°; C7-B8-O9-H28 -4°; C7-B8-O10-H29 3° | 0.194

**O=CN[C@@H]1CS[C@H](B(O)O)C[C@@H]1C(=O)C(=O)OC[N+](=O)[O-]**

1: O1-C2-N3-C4 0°; C2-N3-C4-C5 -150°; S6-C7-B8-O9 35°; C7-B8-O9-H28 -3°; C7-B8-O10-H29 -178°; N3 on C4 axial; B8 on C7 equatorial; C13 on C12 equatorial | 0.000
2: O1-C2-N3-C4 0°; C2-N3-C4-C5 -151°; S6-C7-B8-O9 133°; C7-B8-O9-H28 177°; C7-B8-O10-H29 -178°; N3 on C4 axial; B8 on C7 equatorial; C13 on C12 equatorial | 0.170
3: O1-C2-N3-C4 173°; C2-N3-C4-C5 -114°; S6-C7-B8-O9 -147°; C7-B8-O9-H28 -178°; C7-B8-O10-H29 -3°; N3 on C4 axial; B8 on C7 equatorial; C13 on C12 equatorial | 0.248
4: O1-C2-N3-C4 1°; C2-N3-C4-C5 -159°; S6-C7-B8-O9 -11°; C7-B8-O9-H28 -180°; C7-B8-O10-H29 178°; N3 on C4 axial; B8 on C7 equatorial; C13 on C12 equatorial | 0.292
5: O1-C2-N3-C4 -177°; C2-N3-C4-C5 -121°; S6-C7-B8-O9 -1°; C7-B8-O9-H28 180°; C7-B8-O10-H29 179°; N3 on C4 axial; B8 on C7 equatorial; C13 on C12 equatorial | 0.481